Geometry (calculated, gas phase, Å, at the energy minimum)

C#CC[C@@H](C)c1cc(C(C)C)cnn1, C12H16N2:

Rotational constants (GHz): 0.971, 0.475, 0.399

30
C12H16N2
H 2.401 1.130 -2.634
H -1.727 -3.583 0.979
H -0.406 -0.242 -1.147
C 0.135 0.199 -0.320
C 2.370 -0.554 -1.260
H 2.848 -0.416 -3.363
H -2.233 0.232 2.740
C -0.565 0.836 0.703
H 2.722 -2.556 -2.005
C -2.295 -1.446 1.481
H -2.424 0.575 -0.272
H 1.039 -2.235 -1.581
H -2.191 3.015 0.209
C -2.568 2.328 0.966
H 1.160 -0.071 -2.995
H -3.718 0.055 1.810
H 3.141 0.743 1.049
N 1.367 1.335 1.857
C 2.068 0.739 0.898
C -2.633 -0.053 1.765
N 0.041 1.379 1.760
H -3.657 2.358 0.945
C 2.184 0.063 -2.645
C 1.512 0.135 -0.232
C 2.074 -2.053 -1.287
C -2.072 0.911 0.706
H 3.411 -0.415 -0.959
H 2.228 -2.503 -0.307
C -1.990 -2.578 1.202
H -2.223 2.675 1.938

CC(=O)O[C@@H](C[C@H]1CO1)c1ccc([N+](=O)[O-])cc1, C12H13NO5:

Rotational constants (GHz): 0.697, 0.208, 0.182

31
C12H13NO5
C 4.315 -0.055 1.062
H -0.359 -0.962 -1.789
H 4.559 0.810 0.458
N -3.257 2.461 -2.783
C -1.953 2.392 -0.701
H 2.883 -1.708 1.184
H -0.119 -3.770 1.905
H -2.425 3.318 -0.416
H 2.223 0.941 -0.236
C -1.042 -3.210 1.775
O -3.520 1.923 -3.848
C -0.799 -0.020 -1.492
C -1.032 1.754 0.120
C 0.576 -0.114 0.610
O 0.246 -1.505 0.799
O -3.747 3.509 -2.391
C -0.751 -1.743 1.685
H 5.151 -0.658 1.392
H -1.718 -3.392 2.602
C -1.720 0.599 -2.324
H -1.503 -3.539 0.845
H 1.959 -0.656 -0.941
C -2.278 1.799 -1.911
C -0.447 0.553 -0.270
H -2.009 0.174 -3.272
O 3.308 0.171 2.053
O -1.314 -0.874 2.294
C 1.966 -0.094 -0.005
C 2.993 -0.660 0.931
H 0.595 0.372 1.584
H -0.781 2.184 1.080

COC(=O)CC(=O)/C=C/CC=O, C8H10O4:

Rotational constants (GHz): 1.054, 0.762, 0.533

22
C8H10O4
O -2.150 1.346 2.109
C -0.647 -2.767 -0.091
H 0.243 0.939 -0.986
H 0.321 -2.506 -0.509
O 2.408 -0.855 -0.608
C 2.160 1.473 -0.067
H -1.237 -3.301 -0.830
C 2.923 0.219 -0.419
C -0.067 1.376 1.049
H 4.017 0.340 -0.495
H 2.441 2.236 -0.801
C -1.520 1.110 1.099
H -3.245 0.352 0.148
H -2.206 1.288 -0.939
H -0.533 -3.357 0.811
O -1.351 -0.925 -1.830
O -1.331 -1.573 0.320
C -1.589 -0.713 -0.669
H 2.527 1.828 0.899
H 0.364 1.684 1.994
C -2.214 0.554 -0.135
C 0.685 1.252 -0.048

C[S@@](=O)[C@@H]1C[C@@H]1/C=C\c1ccco1, C10H12O2S:

Rotational constants (GHz): 1.451, 0.393, 0.364

25
C10H12O2S
O 2.743 2.136 -2.324
H 0.878 3.316 -0.450
H -0.976 -0.472 -2.397
C -2.618 -0.334 1.923
C -0.730 -0.627 -1.354
C 1.811 -0.085 -1.265
C -1.991 -0.493 3.195
O -0.447 -0.738 1.599
H -3.656 -0.132 1.722
H 1.257 -1.016 -3.188
H -2.449 -0.436 4.166
C -0.683 -0.734 2.938
H 0.778 -1.691 -0.200
C -1.708 -0.415 -0.458
C 0.656 -1.053 -1.061
H 0.208 1.764 0.136
C 1.081 2.261 -0.283
H 2.631 -0.103 -0.557
H 2.338 -2.048 -2.139
C -1.643 -0.495 0.981
H 1.951 2.144 0.361
H 0.171 -0.914 3.564
H -2.684 -0.132 -0.829
C 1.623 -1.242 -2.195
S 1.460 1.541 -1.884